Calculated positions (Å), a relaxed molecule. Atoms in the order of the SMILES, hydrogens last

C=C/C=C(/COC)C(=O)CCl:

Bonds of each atom but hydrogen, with their lengths:
C1: C2 1.34, H12 1.08, H13 1.08
C2: C1 1.34, C3 1.45, H14 1.08
C3: C2 1.45, C4 1.35, H15 1.08
C4: C3 1.35, C5 1.51, C8 1.49
C5: C4 1.51, O6 1.42, H16 1.09, H17 1.09
O6: C5 1.42, C7 1.41
C7: O6 1.41, H18 1.10, H19 1.10, H20 1.08
C8: C4 1.49, O9 1.21, C10 1.53
O9: C8 1.21
C10: C8 1.53, Cl11 1.79, H21 1.08, H22 1.08
Cl11: C10 1.79

C3=C4 Z: C2 and C8 on the same side

Positions:
C1 -1.54 -3.30 0.57
C2 -1.06 -2.25 -0.12
C3 -0.76 -1.00 0.54
C4 -0.28 0.13 -0.02
C5 -0.09 1.38 0.81
O6 1.23 1.90 0.69
C7 2.19 1.07 1.30
C8 0.08 0.22 -1.46
O9 0.52 -0.72 -2.09
C10 -0.09 1.57 -2.15
Cl11 -1.82 2.03 -2.12
H12 -1.77 -4.23 0.08
H13 -1.72 -3.24 1.63
H14 -0.88 -2.33 -1.18
H15 -0.98 -0.97 1.60
H16 -0.32 1.16 1.85
H17 -0.75 2.18 0.47
H18 1.97 0.94 2.37
H19 2.23 0.08 0.83
H20 3.15 1.56 1.20
H21 0.47 2.34 -1.64
H22 0.22 1.47 -3.18